Conformers, computed (gas phase, atoms numbered as in the SMILES, hydrogens last, ±0.4 kJ/mol)

O=[N+]([O-])[C@H]1C[C@H]1S

conformer: shape | ΔE (kJ/mol)
1: O1-N2-C4-C5 -16°; C5-C6-S7-H12 32° | 0.0
2: O1-N2-C4-C5 -180°; C5-C6-S7-H12 151° | 0.5

CN(CS)C(=O)CN

1: C1-N2-C3-S4 -80°; N2-C3-S4-H14 -73°; C1-N2-C5-O6 164°; N2-C5-C7-N8 -175°; C5-C7-N8-H17 60° | 0.0
2: C1-N2-C3-S4 77°; N2-C3-S4-H14 -71°; C1-N2-C5-O6 9°; N2-C5-C7-N8 -177°; C5-C7-N8-H17 54° | 6.7
3: C1-N2-C3-S4 -72°; N2-C3-S4-H14 -73°; C1-N2-C5-O6 -7°; N2-C5-C7-N8 180°; C5-C7-N8-H17 -56° | 6.8
4: C1-N2-C3-S4 -80°; N2-C3-S4-H14 -72°; C1-N2-C5-O6 163°; N2-C5-C7-N8 -59°; C5-C7-N8-H17 -61° | 6.9

CC(C)CNS(=O)(=O)CS(C)(=O)=O

1: C1-C2-C4-N5 174°; C2-C4-N5-S6 154°; C4-N5-S6-O7 -46°; N5-S6-C9-S10 63°; S6-C9-S10-C11 74°; hydrogen bond N5-H···O12 2.24 Å | 0.0
2: C1-C2-C4-N5 62°; C2-C4-N5-S6 104°; C4-N5-S6-O7 -171°; N5-S6-C9-S10 64°; S6-C9-S10-C11 75°; hydrogen bond N5-H···O13 2.21 Å | 2.4
3: C1-C2-C4-N5 -174°; C2-C4-N5-S6 101°; C4-N5-S6-O7 37°; N5-S6-C9-S10 -64°; S6-C9-S10-C11 -76° | 2.4
4: C1-C2-C4-N5 -177°; C2-C4-N5-S6 166°; C4-N5-S6-O7 -49°; N5-S6-C9-S10 -68°; S6-C9-S10-C11 -75°; hydrogen bond N5-H···O12 2.11 Å | 11.2
5: C1-C2-C4-N5 -61°; C2-C4-N5-S6 -111°; C4-N5-S6-O7 150°; N5-S6-C9-S10 68°; S6-C9-S10-C11 72° | 11.6

CC(=O)OCC(=O)CS

1: C1-C2-O4-C5 -176°; C2-O4-C5-C6 70°; O4-C5-C6-O7 12°; C5-C6-C8-S9 -68°; C6-C8-S9-H17 -63° | 0.0
2: C1-C2-O4-C5 173°; C2-O4-C5-C6 -70°; O4-C5-C6-O7 -7°; C5-C6-C8-S9 -72°; C6-C8-S9-H17 -48° | 0.2
3: C1-C2-O4-C5 -178°; C2-O4-C5-C6 -73°; O4-C5-C6-O7 166°; C5-C6-C8-S9 -65°; C6-C8-S9-H17 73° | 2.6
4: C1-C2-O4-C5 -175°; C2-O4-C5-C6 130°; O4-C5-C6-O7 165°; C5-C6-C8-S9 -65°; C6-C8-S9-H17 -63° | 2.8
5: C1-C2-O4-C5 -176°; C2-O4-C5-C6 -83°; O4-C5-C6-O7 -180°; C5-C6-C8-S9 -171°; C6-C8-S9-H17 -13° | 3.7

N#Cn1nnnc1CC[C@H]1SCCCO[C@@H]2c3cnccc3N[C@H]12

1: N6-C7-C8-C9 -65°; C7-C8-C9-C10 -82°; C8-C9-C10-S11 69° | 0.0
2: N6-C7-C8-C9 -52°; C7-C8-C9-C10 -40°; C8-C9-C10-S11 163° | 4.7
3: N6-C7-C8-C9 -101°; C7-C8-C9-C10 176°; C8-C9-C10-S11 66° | 5.7
4: N6-C7-C8-C9 25°; C7-C8-C9-C10 67°; C8-C9-C10-S11 73° | 6.0
5: N6-C7-C8-C9 -83°; C7-C8-C9-C10 167°; C8-C9-C10-S11 146° | 8.8

N#Cn1nnnc1CC[C@H]1SCCCO[C@@H]2c3cnccc3N[C@@H]12

1: N6-C7-C8-C9 -100°; C7-C8-C9-C10 65°; C8-C9-C10-S11 125° | 0.0
2: N6-C7-C8-C9 -51°; C7-C8-C9-C10 -81°; C8-C9-C10-S11 58° | 0.2
3: N6-C7-C8-C9 131°; C7-C8-C9-C10 -77°; C8-C9-C10-S11 -61° | 5.0
4: N6-C7-C8-C9 -105°; C7-C8-C9-C10 -176°; C8-C9-C10-S11 -73° | 7.2
5: N6-C7-C8-C9 -31°; C7-C8-C9-C10 -54°; C8-C9-C10-S11 177° | 8.1